Acidities (calculated, gas phase, 298.15 K, ±2 kJ/mol)

C#CCc1ncccn1

| ion formed | atom | deprotonation enthalpy (kJ/mol) |
| --- | --- | --- |
| [C-]#CCc1ncccn1 | C | 1586 |

CC(=O)NCS(C)(=O)=O

| ion formed | atom | deprotonation enthalpy (kJ/mol) |
| --- | --- | --- |
| CC(=O)[N-]CS(C)(=O)=O | N | 1433 |
| CC(=O)N[CH-]S(C)(=O)=O | C | 1502 |
| [CH2-]S(=O)(=O)CNC(C)=O | C | 1503 |
| [CH2-]C(=O)NCS(C)(=O)=O | C | 1503 |